**Effects of one substituent (calculated, isolated molecules, 298.15 K, ±0.5 kcal/mol)**

Bond dissociation enthalpy

substituent	molecule	product	bond dissociation enthalpy (kcal/mol)
acetamido	CC(=O)NNC(=O)N[Si](C)(C)C	CC(=O)N[NH] + C[Si](C)(C)N[C]=O	75.3
methylthio	CSNC(=O)N[Si](C)(C)C	CS[NH] + C[Si](C)(C)N[C]=O	77.4
amino	C[Si](C)(C)NC(=O)NN	C[Si](C)(C)N[C]=O + [NH]N	78.7
ethynyl	C#CNC(=O)N[Si](C)(C)C	C#C[NH] + C[Si](C)(C)N[C]=O	79.6
4-methoxyphenyl	COc1ccc(NC(=O)N[Si](C)(C)C)cc1	COc1ccc([NH])cc1 + C[Si](C)(C)N[C]=O	79.7
4-fluorophenyl	C[Si](C)(C)NC(=O)Nc1ccc(F)cc1	C[Si](C)(C)N[C]=O + [NH]c1ccc(F)cc1	80.8
chloro	C[Si](C)(C)NC(=O)NCl	C[Si](C)(C)N[C]=O + [NH]Cl	82.0
4-nitrophenyl	C[Si](C)(C)NC(=O)Nc1ccc([N+](=O)[O-])cc1	C[Si](C)(C)N[C]=O + [NH]c1ccc([N+](=O)[O-])cc1	83.4
aminomethyl	C[Si](C)(C)NC(=O)NCN	C[Si](C)(C)N[C]=O + [NH]CN	95.1
hydroxymethyl	C[Si](C)(C)NC(=O)NCO	C[Si](C)(C)N[C]=O + [NH]CO	96.8
H	C[Si](C)(C)NC(N)=O	C[Si](C)(C)N[C]=O + [NH2]	97.0
difluoromethyl	C[Si](C)(C)NC(=O)NC(F)F	C[Si](C)(C)N[C]=O + [NH]C(F)F	98.0
silyl	C[Si](C)(C)NC(=O)N[SiH3]	C[Si](C)(C)N[C]=O + [NH][SiH3]	104.0
carboxy	C[Si](C)(C)NC(=O)NC(=O)O	C[Si](C)(C)N[C]=O + [NH]C(=O)O	105.6

Imine formation with methylamine with CN

substituent	molecule	product	reaction enthalpy (kcal/mol)
H	O=CC[SiH3]	CN=CC[SiH3] + O	-4.9
silyl	O=C([SiH3])C[SiH3]	CN=C([SiH3])C[SiH3] + O	-4.4
chloromethyl	O=C(C[SiH3])CCl	CN=C(C[SiH3])CCl + O	-2.3
vinyl	C=CC(=O)C[SiH3]	C=CC(C[SiH3])=NC + O	-1.8
hydroxymethyl	O=C(CO)C[SiH3]	CN=C(CO)C[SiH3] + O	-1.3
carboxy	O=C(O)C(=O)C[SiH3]	CN=C(C[SiH3])C(=O)O + O	-1.1

Proton affinity

substituent	molecule	product	proton affinity (kcal/mol)
cyano	N#CN1CCC(Cc2ccccc2)CC1	N#C[NH+]1CCC(Cc2ccccc2)CC1	199.1
nitro	O=[N+]([O-])N1CCC(Cc2ccccc2)CC1	O=[N+]([O-])[NH+]1CCC(Cc2ccccc2)CC1	203.5
trifluoromethyl	FC(F)(F)N1CCC(Cc2ccccc2)CC1	FC(F)(F)[NH+]1CCC(Cc2ccccc2)CC1	209.5
ethynyl	C#CN1CCC(Cc2ccccc2)CC1	C#C[NH+]1CCC(Cc2ccccc2)CC1	214.6
chloro	ClN1CCC(Cc2ccccc2)CC1	Cl[NH+]1CCC(Cc2ccccc2)CC1	215.9
bromo	BrN1CCC(Cc2ccccc2)CC1	Br[NH+]1CCC(Cc2ccccc2)CC1	218.7
mercapto	SN1CCC(Cc2ccccc2)CC1	S[NH+]1CCC(Cc2ccccc2)CC1	219.0
hydroxy	ON1CCC(Cc2ccccc2)CC1	O[NH+]1CCC(Cc2ccccc2)CC1	221.1
methylthio	CSN1CCC(Cc2ccccc2)CC1	CS[NH+]1CCC(Cc2ccccc2)CC1	224.3
methoxy	CON1CCC(Cc2ccccc2)CC1	CO[NH+]1CCC(Cc2ccccc2)CC1	225.7
vinyl	C=CN1CCC(Cc2ccccc2)CC1	C=C[NH+]1CCC(Cc2ccccc2)CC1	225.9
acetamido	CC(=O)NN1CCC(Cc2ccccc2)CC1	CC(=O)N[NH+]1CCC(Cc2ccccc2)CC1	227.0
acetoxy	CC(=O)ON1CCC(Cc2ccccc2)CC1	CC(=O)O[NH+]1CCC(Cc2ccccc2)CC1	227.2
H	c1ccc(CC2CCNCC2)cc1	c1ccc(CC2CC[NH2+]CC2)cc1	229.4
dimethylamino	CN(C)N1CCC(Cc2ccccc2)CC1	CN(C)[NH+]1CCC(Cc2ccccc2)CC1	232.2
methyl	CN1CCC(Cc2ccccc2)CC1	C[NH+]1CCC(Cc2ccccc2)CC1	233.0
ethyl	CCN1CCC(Cc2ccccc2)CC1	CC[NH+]1CCC(Cc2ccccc2)CC1	235.4
aminomethyl	NCN1CCC(Cc2ccccc2)CC1	NC[NH+]1CCC(Cc2ccccc2)CC1	236.6
isopropyl	CC(C)N1CCC(Cc2ccccc2)CC1	CC(C)[NH+]1CCC(Cc2ccccc2)CC1	237.4
tert-butyl	CC(C)(C)N1CCC(Cc2ccccc2)CC1	CC(C)(C)[NH+]1CCC(Cc2ccccc2)CC1	239.1